# Proton affinities (calculated, isolated molecules, 298.15 K, ±2 kJ/mol)

## CC(=O)Nc1cccc(CCC(N)=O)c1

ion formed	atom	proton affinity (kJ/mol)
CC(=[OH+])Nc1cccc(CCC(N)=O)c1	O	958
CC(=O)Nc1cccc(CCC(N)=[OH+])c1	O	958

## CCC1CCCC(C=O)N1

ion formed	atom	proton affinity (kJ/mol)
CCC1CCCC(C=O)[NH2+]1	N	954

## CC(=O)Oc1ccc2ccc(C(F)(F)F)nc2c1

ion formed	atom	proton affinity (kJ/mol)
CC(=O)Oc1ccc2ccc(C(F)(F)F)[nH+]c2c1	N	924
CC(=[OH+])Oc1ccc2ccc(C(F)(F)F)nc2c1	O	821

## NCC1C=CC=CC1=O

ion formed	atom	proton affinity (kJ/mol)
[NH3+]CC1C=CC=CC1=O	N	950
NCC1C=CC=CC1=[OH+]	O	939

## FC(F)(F)Oc1cccc(C=CCl)c1

ion formed	atom	proton affinity (kJ/mol)
FC(F)(F)[OH+]c1cccc(C=CCl)c1	O	695

## CC(N)O

ion formed	atom	proton affinity (kJ/mol)
CC([NH3+])O	N	895

## C=CC(=O)OCCOC

ion formed	atom	proton affinity (kJ/mol)
C=CC(=[OH+])OCCOC	O	894
C=CC(=O)[OH+]CCOC	O	786